Bond lengths and angles (computed, isolated molecules, atoms numbered as in the SMILES, hydrogens last)

CCOC(=O)[C@](C)(/C=N\O)COc1nc(C)cc(OC)n1

| bond | length (Å) |
| --- | --- |
| C1-C2 | 1.511 |
| C2-O3 | 1.440 |
| O3-C4 | 1.332 |
| C4=O5 | 1.205 |
| C4-C6 | 1.529 |
| C6-C7 | 1.530 |
| C6-C8 | 1.511 |
| C8=N9 | 1.274 |
| N9-O10 | 1.402 |
| C6-C11 | 1.527 |
| C11-O12 | 1.424 |
| O12-C13 | 1.339 |
| C13:N14 | 1.316 |
| N14:C15 | 1.353 |
| C15-C16 | 1.494 |
| C15:C17 | 1.374 |
| C17:C18 | 1.403 |
| C18-O19 | 1.334 |
| O19-C20 | 1.430 |
| C18:N21 | 1.316 |
| N21:C13 | 1.339 |
| C1-H22 | 1.087 |
| C1-H23 | 1.090 |
| C1-H24 | 1.088 |
| C2-H25 | 1.087 |
| C2-H26 | 1.086 |
| C7-H27 | 1.086 |
| C7-H28 | 1.086 |
| C7-H29 | 1.090 |
| C8-H30 | 1.084 |
| O10-H31 | 0.960 |
| C11-H32 | 1.089 |
| C11-H33 | 1.091 |
| C16-H34 | 1.089 |
| C16-H35 | 1.089 |
| C16-H36 | 1.087 |
| C17-H37 | 1.078 |
| C20-H38 | 1.084 |
| C20-H39 | 1.087 |
| C20-H40 | 1.087 |

| angle | value (degrees) |
| --- | --- |
| C1-C2-O3 | 110.7 |
| C2-O3-C4 | 115.3 |
| O3-C4-O5 | 124.6 |
| O3-C4-C6 | 112.9 |
| O5-C4-C6 | 122.4 |
| C4-C6-C7 | 113.9 |
| C4-C6-C8 | 109.3 |
| C4-C6-C11 | 106.4 |
| C7-C6-C8 | 110.0 |
| C7-C6-C11 | 110.9 |
| C8-C6-C11 | 106.1 |
| C6-C8-N9 | 127.6 |
| C8-N9-O10 | 111.2 |
| C6-C11-O12 | 106.9 |

CC(=O)N/C(C)=C\C1CC1

| bond | length (Å) |
| --- | --- |
| C1-C2 | 1.512 |
| C2=O3 | 1.214 |
| C2-N4 | 1.371 |
| N4-C5 | 1.404 |
| C5-C6 | 1.495 |
| C5=C7 | 1.343 |
| C7-C8 | 1.485 |
| C8-C9 | 1.500 |
| C9-C10 | 1.501 |
| C10-C8 | 1.517 |
| C1-H11 | 1.088 |
| C1-H12 | 1.090 |
| C1-H13 | 1.085 |
| N4-H14 | 1.006 |
| C6-H15 | 1.087 |
| C6-H16 | 1.088 |
| C6-H17 | 1.087 |
| C7-H18 | 1.082 |
| C8-H19 | 1.084 |
| C9-H20 | 1.080 |
| C9-H21 | 1.079 |
| C10-H22 | 1.080 |
| C10-H23 | 1.080 |

| angle | value (degrees) |
| --- | --- |
| C1-C2-O3 | 121.9 |
| C1-C2-N4 | 113.6 |
| O3-C2-N4 | 124.5 |
| C2-N4-C5 | 129.1 |
| N4-C5-C6 | 119.0 |
| N4-C5-C7 | 118.4 |
| C6-C5-C7 | 122.6 |
| C5-C7-C8 | 124.1 |
| C7-C8-C9 | 119.3 |
| C7-C8-C10 | 119.9 |
| C9-C8-C10 | 59.7 |
| C8-C9-C10 | 60.7 |
| C9-C10-C8 | 59.6 |

NC(=O)[C@H]1CCC[C@H](NCc2cc[nH]c2)C1

| bond | length (Å) |
| --- | --- |
| N1-C2 | 1.363 |
| C2=O3 | 1.218 |
| C2-C4 | 1.530 |
| C4-C5 | 1.529 |
| C5-C6 | 1.525 |
| C6-C7 | 1.526 |
| C7-C8 | 1.522 |
| C8-N9 | 1.460 |
| N9-C10 | 1.461 |
| C10-C11 | 1.496 |
| C11:C12 | 1.425 |
| C12:C13 | 1.372 |
| C13:N14 | 1.369 |
| N14:C15 | 1.371 |
| C8-C16 | 1.531 |
| C16-C4 | 1.530 |
| C15:C11 | 1.376 |
| N1-H17 | 1.005 |
| N1-H18 | 1.006 |
| C4-H19 | 1.094 |
| C5-H20 | 1.093 |
| C5-H21 | 1.088 |
| C6-H22 | 1.093 |
| C6-H23 | 1.090 |
| C7-H24 | 1.097 |
| C7-H25 | 1.091 |
| C8-H26 | 1.094 |
| N9-H27 | 1.013 |
| C10-H28 | 1.091 |
| C10-H29 | 1.098 |
| C12-H30 | 1.076 |
| C13-H31 | 1.075 |
| N14-H32 | 1.002 |
| C15-H33 | 1.076 |
| C16-H34 | 1.095 |
| C16-H35 | 1.091 |

| angle | value (degrees) |
| --- | --- |
| N1-C2-O3 | 121.3 |
| N1-C2-C4 | 117.4 |
| O3-C2-C4 | 121.2 |
| C2-C4-C5 | 109.9 |
| C2-C4-C16 | 115.2 |
| C5-C4-C16 | 110.1 |
| C4-C5-C6 | 111.1 |
| C5-C6-C7 | 111.5 |
| C6-C7-C8 | 111.2 |
| C7-C8-N9 | 109.3 |
| C7-C8-C16 | 109.8 |
| N9-C8-C16 | 115.1 |
| C8-N9-C10 | 115.7 |
| N9-C10-C11 | 111.4 |